Calculated bond dissociation enthalpy by substituent (gas phase, 298.15 K, machine-learned potential, ±2 kJ/mol):

substituent: molecule, product, bond dissociation enthalpy (kJ/mol)
- dimethylamino: CN(C)CC(O)CCl, CN(C)C[C](O)CCl + [H], 375.8
- methylsulfonyl: CS(=O)(=O)CC(O)CCl, CS(=O)(=O)C[C](O)CCl + [H], 376.5
- aminomethyl: NCCC(O)CCl, NCC[C](O)CCl + [H], 376.9
- acetoxy: CC(=O)OCC(O)CCl, CC(=O)OC[C](O)CCl + [H], 377.1
- amino: NCC(O)CCl, NC[C](O)CCl + [H], 378.5
- acetamido: CC(=O)NCC(O)CCl, CC(=O)NC[C](O)CCl + [H], 378.6
- methylthio: CSCC(O)CCl, CSC[C](O)CCl + [H], 378.8
- carboxy: O=C(O)CC(O)CCl, O=C(O)C[C](O)CCl + [H], 379.1
- dimethoxyphosphoryl: COP(=O)(CC(O)CCl)OC, COP(=O)(C[C](O)CCl)OC + [H], 379.6
- bromo: OC(CCl)CBr, O[C](CCl)CBr + [H], 380.1
- carbamoyl: NC(=O)CC(O)CCl, NC(=O)C[C](O)CCl + [H], 380.8
- mercapto: OC(CS)CCl, O[C](CS)CCl + [H], 382.1
- methoxycarbonyl: COC(=O)CC(O)CCl, COC(=O)C[C](O)CCl + [H], 382.2
- hydroxymethyl: OCCC(O)CCl, OCC[C](O)CCl + [H], 382.5
- tert-butyl: CC(C)(C)CC(O)CCl, CC(C)(C)C[C](O)CCl + [H], 382.8
- acetyl: CC(=O)CC(O)CCl, CC(=O)C[C](O)CCl + [H], 383.1
- formyl: O=CCC(O)CCl, O=CC[C](O)CCl + [H], 383.5
- vinyl: C=CCC(O)CCl, C=CC[C](O)CCl + [H], 384.5
- sulfooxy: O=S(=O)(O)OCC(O)CCl, O=S(=O)(O)OC[C](O)CCl + [H], 387.0
- phenyl: OC(CCl)Cc1ccccc1, O[C](CCl)Cc1ccccc1 + [H], 387.5
- fluoro: OC(CF)CCl, O[C](CF)CCl + [H], 388.5
- hydroxy: OCC(O)CCl, OC[C](O)CCl + [H], 389.3
- isopropyl: CC(C)CC(O)CCl, CC(C)C[C](O)CCl + [H], 389.9
- cyclopropyl: OC(CCl)CC1CC1, O[C](CCl)CC1CC1 + [H], 390.1
- nitro: O=[N+]([O-])CC(O)CCl, O=[N+]([O-])C[C](O)CCl + [H], 390.4
- H: CC(O)CCl, C[C](O)CCl + [H], 390.5
- methyl: CCC(O)CCl, CC[C](O)CCl + [H], 390.8
- nitrooxy: O=[N+]([O-])OCC(O)CCl, O=[N+]([O-])OC[C](O)CCl + [H], 391.0
- benzyl: OC(CCl)CCc1ccccc1, O[C](CCl)CCc1ccccc1 + [H], 391.4
- ethyl: CCCC(O)CCl, CCC[C](O)CCl + [H], 391.4
- trifluoromethyl: OC(CCl)CC(F)(F)F, O[C](CCl)CC(F)(F)F + [H], 392.0
- methylsulfonyloxy: CS(=O)(=O)OCC(O)CCl, CS(=O)(=O)OC[C](O)CCl + [H], 393.2
- ethynyl: C#CCC(O)CCl, C#CC[C](O)CCl + [H], 393.9
- chloro: OC(CCl)CCl, O[C](CCl)CCl + [H], 395.6
- peroxycarboxy: O=C(CC(O)CCl)OO, O=C(C[C](O)CCl)OO + [H], 397.4
- methoxy: COCC(O)CCl, COC[C](O)CCl + [H], 398.4
- cyano: N#CCC(O)CCl, N#CC[C](O)CCl + [H], 400.7

- carboxy: CCc1cccc(C(=O)O)c1, CCc1[c]ccc(C(=O)O)c1 + [H], 471.2
- methoxycarbonyl: CCc1cccc(C(=O)OC)c1, CCc1[c]ccc(C(=O)OC)c1 + [H], 471.3
- acetyl: CCc1cccc(C(C)=O)c1, CCc1[c]ccc(C(C)=O)c1 + [H], 471.3
- formyl: CCc1cccc(C=O)c1, CCc1[c]ccc(C=O)c1 + [H], 471.4
- benzyl: CCc1cccc(Cc2ccccc2)c1, CCc1[c]ccc(Cc2ccccc2)c1 + [H], 471.5
- hydroxymethyl: CCc1cccc(CO)c1, CCc1[c]ccc(CO)c1 + [H], 471.6
- carbamoyl: CCc1cccc(C(N)=O)c1, CCc1[c]ccc(C(N)=O)c1 + [H], 471.6
- isopropyl: CCc1cccc(C(C)C)c1, CCc1[c]ccc(C(C)C)c1 + [H], 471.7
- aminomethyl: CCc1cccc(CN)c1, CCc1[c]ccc(CN)c1 + [H], 471.8
- ethyl: CCc1cccc(CC)c1, CCc1[c]ccc(CC)c1 + [H], 471.8
- methyl: CCc1cccc(C)c1, CCc1[c]ccc(C)c1 + [H], 471.8
- vinyl: C=Cc1cccc(CC)c1, C=Cc1cc[c]c(CC)c1 + [H], 471.9
- tert-butyl: CCc1cccc(C(C)(C)C)c1, CCc1[c]ccc(C(C)(C)C)c1 + [H], 471.9
- phenyl: CCc1cccc(-c2ccccc2)c1, CCc1[c]ccc(-c2ccccc2)c1 + [H], 472.0
- ethynyl: C#Cc1cccc(CC)c1, C#Cc1cc[c]c(CC)c1 + [H], 472.0
- methylsulfonyl: CCc1cccc(S(C)(=O)=O)c1, CCc1[c]ccc(S(C)(=O)=O)c1 + [H], 472.2
- trifluoromethyl: CCc1cccc(C(F)(F)F)c1, CCc1[c]ccc(C(F)(F)F)c1 + [H], 472.3
- cyclopropyl: CCc1cccc(C2CC2)c1, CCc1[c]ccc(C2CC2)c1 + [H], 472.4
- cyano: CCc1cccc(C#N)c1, CCc1[c]ccc(C#N)c1 + [H], 472.5
- nitro: CCc1cccc([N+](=O)[O-])c1, CCc1[c]ccc([N+](=O)[O-])c1 + [H], 473.4
- bromo: CCc1cccc(Br)c1, CCc1[c]ccc(Br)c1 + [H], 473.6
- acetoxy: CCc1cccc(OC(C)=O)c1, CCc1[c]ccc(OC(C)=O)c1 + [H], 473.7
- mercapto: CCc1cccc(S)c1, CCc1[c]ccc(S)c1 + [H], 473.7
- methylthio: CCc1cccc(SC)c1, CCc1[c]ccc(SC)c1 + [H], 473.7
- chloro: CCc1cccc(Cl)c1, CCc1[c]ccc(Cl)c1 + [H], 473.9
- acetamido: CCc1cccc(NC(C)=O)c1, CCc1[c]ccc(NC(C)=O)c1 + [H], 474.1
- fluoro: CCc1cccc(F)c1, CCc1[c]ccc(F)c1 + [H], 475.0
- methoxy: CCc1cccc(OC)c1, CCc1[c]ccc(OC)c1 + [H], 475.0
- amino: CCc1cccc(N)c1, CCc1[c]ccc(N)c1 + [H], 475.0
- hydroxy: CCc1cccc(O)c1, CCc1[c]ccc(O)c1 + [H], 475.2
- dimethylamino: CCc1cccc(N(C)C)c1, CCc1[c]ccc(N(C)C)c1 + [H], 475.3